Calculated enthalpies of isomers (isolated molecules, 298.15 K):

C6H7F3N2O (±2 kJ/mol)

isomer: enthalpy above the lowest of these (kJ/mol)
CN(/C=C/C#N)COC(F)(F)F: 0.0
C=CC[C@](N)(C#N)OC(F)(F)F: 4.1
N#C[C@](N)(CC(F)(F)F)[C@@H]1CO1: 55.3

C15H26N6O3 (±1.4 kJ/mol)

CN[C@H]1CCN[C@@H](C)[C@H](OC(=O)c2cccnn2)[C@](NC)(NO)C1: 0.0
CN[C@H]1CCN[C@H](C)[C@H](OC(=O)c2cccnn2)[C@](NC)(NO)C1: 8.1
CN[C@H]1CCN[C@H](C)[C@@H](OC(=O)c2cccnn2)[C@@](NC)(NO)C1: 14.9
CN[C@H]1CCN[C@H](C)[C@H](OC(=O)c2cccnn2)[C@@](NC)(NO)C1: 18.5

C19H28BBrO2S (±1.4 kJ/mol)

OB(O)[C@H]1CCC[C@H]2CC[C@@H](CSc3cccc(Br)c3)CCC[C@@H]21: 0.0
OB(O)[C@H]1CCC[C@H]2CC[C@@H](CSc3cccc(Br)c3)CCC[C@H]21: 2.9
OB(O)[C@H]1CCC[C@H]2CC[C@H](CSc3cccc(Br)c3)CCC[C@H]21: 3.8
OB(O)[C@H]1CCC[C@H]2CC[C@H](CSc3cccc(Br)c3)CCC[C@@H]21: 7.1

C5H8S (±1.2 kJ/mol)

C#CC[C@H](C)S: 0.0
C#C[C@H](C)CS: 3.2

C12H13FO (±1 kJ/mol)

O=C1CC[C@H](F)C[C@H]1c1ccccc1: 0.0
O=C1CC[C@H](F)C[C@@H]1c1ccccc1: 4.4

C16H25N3O (±1.3 kJ/mol)

CCOc1nc(/C=C/[C@@]23CCCC[C@H]2CCCC3)n[nH]1: 0.0
CCOc1nc(/C=C/[C@@]23CCCC[C@@H]2CCCC3)n[nH]1: 3.2
CCOc1nc(/C=C\[C@@]23CCCC[C@H]2CCCC3)n[nH]1: 18.8
CCOc1nc(/C=C\[C@@]23CCCC[C@@H]2CCCC3)n[nH]1: 22.0